**Bond dissociation enthalpies (computed, gas phase, 298.15 K, from a machine-learned potential, ±2 kJ/mol)**

**NC(=O)CC(=O)Nc1cccc(N)c1**

| bond | radicals formed | bond dissociation enthalpy (kJ/mol) |
| --- | --- | --- |
| C-H | NC(=O)CC(=O)Nc1[c]ccc(N)c1 + hydrogen atom, [H] | 479.6 |
| N-H | [NH]C(=O)CC(=O)Nc1cccc(N)c1 + hydrogen atom, [H] | 478.5 |
| C-H | NC(=O)CC(=O)Nc1cc[c]c(N)c1 + hydrogen atom, [H] | 476.4 |
| C-H | NC(=O)CC(=O)Nc1[c]c(N)ccc1 + hydrogen atom, [H] | 476.0 |
| C-N | [NH]C(=O)CC(N)=O + Nc1c[c]ccc1 | 473.3 |
| C-H | NC(=O)CC(=O)Nc1c[c]cc(N)c1 + hydrogen atom, [H] | 471.2 |
| C-N | NC(=O)CC(=O)Nc1c[c]ccc1 + amino radical, [NH2] | 436.9 |
| C-N | amino radical, [NH2] + Nc1cccc(NC(=O)C[C]=O)c1 | 425.4 |
| N-H | NC(=O)CC(=O)[N]c1cccc(N)c1 + hydrogen atom, [H] | 408.1 |
| C-H | NC(=O)[CH]C(=O)Nc1cccc(N)c1 + hydrogen atom, [H] | 386.0 |
| N-H | [NH]c1cccc(NC(=O)CC(N)=O)c1 + hydrogen atom, [H] | 381.3 |
| C-N | NC(=O)C[C]=O + [NH]c1cccc(N)c1 | 363.8 |
| C-C | [CH2]C(N)=O + Nc1cccc(N[C]=O)c1 | 361.3 |
| C-C | N[C]=O + [CH2]C(=O)Nc1cccc(N)c1 | 358.6 |

**NC(=O)CC(=O)Nc1cccc(O)c1**

| bond | radicals formed | bond dissociation enthalpy (kJ/mol) |
| --- | --- | --- |
| C-H | NC(=O)CC(=O)Nc1cc[c]c(O)c1 + hydrogen atom, [H] | 480.2 |
| C-H | NC(=O)CC(=O)Nc1[c]ccc(O)c1 + hydrogen atom, [H] | 479.8 |
| N-H | [NH]C(=O)CC(=O)Nc1cccc(O)c1 + hydrogen atom, [H] | 479.3 |
| C-H | NC(=O)CC(=O)Nc1[c]c(O)ccc1 + hydrogen atom, [H] | 475.4 |
| C-N | [NH]C(=O)CC(N)=O + Oc1c[c]ccc1 | 475.4 |
| C-H | NC(=O)CC(=O)Nc1c[c]cc(O)c1 + hydrogen atom, [H] | 472.2 |
| C-O | NC(=O)CC(=O)Nc1c[c]ccc1 + hydroxyl radical, [OH] | 469.0 |
| C-N | amino radical, [NH2] + O=[C]CC(=O)Nc1cccc(O)c1 | 426.6 |
| N-H | NC(=O)CC(=O)[N]c1cccc(O)c1 + hydrogen atom, [H] | 411.3 |
| C-H | NC(=O)[CH]C(=O)Nc1cccc(O)c1 + hydrogen atom, [H] | 386.2 |
| O-H | NC(=O)CC(=O)Nc1cccc([O])c1 + hydrogen atom, [H] | 369.5 |
| C-N | NC(=O)C[C]=O + [NH]c1cccc(O)c1 | 364.8 |
| C-C | [CH2]C(N)=O + O=[C]Nc1cccc(O)c1 | 363.6 |
| C-C | N[C]=O + [CH2]C(=O)Nc1cccc(O)c1 | 359.2 |

**NC(=O)CC(=O)Nc1cccc([N+](=O)[O-])c1**

| bond | radicals formed | bond dissociation enthalpy (kJ/mol) |
| --- | --- | --- |
| C-H | NC(=O)CC(=O)Nc1[c]c([N+](=O)[O-])ccc1 + hydrogen atom, [H] | 486.4 |
| C-H | NC(=O)CC(=O)Nc1cc[c]c([N+](=O)[O-])c1 + hydrogen atom, [H] | 486.0 |
| N-H | [NH]C(=O)CC(=O)Nc1cccc([N+](=O)[O-])c1 + hydrogen atom, [H] | 480.6 |
| C-N | [NH]C(=O)CC(N)=O + O=[N+]([O-])c1c[c]ccc1 | 476.2 |
| C-H | NC(=O)CC(=O)Nc1[c]ccc([N+](=O)[O-])c1 + hydrogen atom, [H] | 475.8 |
| C-H | NC(=O)CC(=O)Nc1c[c]cc([N+](=O)[O-])c1 + hydrogen atom, [H] | 474.0 |
| C-N | amino radical, [NH2] + O=[C]CC(=O)Nc1cccc([N+](=O)[O-])c1 | 429.5 |
| N-H | NC(=O)CC(=O)[N]c1cccc([N+](=O)[O-])c1 + hydrogen atom, [H] | 423.4 |
| C-H | NC(=O)[CH]C(=O)Nc1cccc([N+](=O)[O-])c1 + hydrogen atom, [H] | 387.4 |
| C-N | NC(=O)C[C]=O + [NH]c1cccc([N+](=O)[O-])c1 | 370.1 |
| C-C | [CH2]C(N)=O + O=[C]Nc1cccc([N+](=O)[O-])c1 | 367.5 |
| C-C | N[C]=O + [CH2]C(=O)Nc1cccc([N+](=O)[O-])c1 | 360.8 |
| C-N | NC(=O)CC(=O)Nc1c[c]ccc1 + O=[N+][O-] | 308.0 |

**NC(=O)c1cccc(NC(=O)CC=O)c1**

| bond | radicals formed | bond dissociation enthalpy (kJ/mol) |
| --- | --- | --- |
| C-H | NC(=O)c1cc[c]c(NC(=O)CC=O)c1 + hydrogen atom, [H] | 475.6 |
| C-N | NC(=O)c1c[c]ccc1 + [NH]C(=O)CC=O | 475.4 |
| C-H | NC(=O)c1c[c]cc(NC(=O)CC=O)c1 + hydrogen atom, [H] | 472.7 |
| C-H | NC(=O)c1[c]ccc(NC(=O)CC=O)c1 + hydrogen atom, [H] | 468.8 |
| N-H | [NH]C(=O)c1cccc(NC(=O)CC=O)c1 + hydrogen atom, [H] | 465.3 |
| C-H | NC(=O)c1[c]c(NC(=O)CC=O)ccc1 + hydrogen atom, [H] | 461.3 |
| C-C | N[C]=O + O=CCC(=O)Nc1c[c]ccc1 | 423.5 |
| N-H | NC(=O)c1cccc([N]C(=O)CC=O)c1 + hydrogen atom, [H] | 415.8 |
| C-N | amino radical, [NH2] + O=[C]c1cccc(NC(=O)CC=O)c1 | 413.5 |
| C-H | NC(=O)c1cccc(NC(=O)C[C]=O)c1 + hydrogen atom, [H] | 379.5 |
| C-H | NC(=O)c1cccc(NC(=O)[CH]C=O)c1 + hydrogen atom, [H] | 374.8 |
| C-N | [NH]c1cccc(C(N)=O)c1 + O=[C]CC=O | 365.1 |
| C-C | NC(=O)c1cccc(N[C]=O)c1 + [CH2]C=O | 340.9 |
| C-C | [CH2]C(=O)Nc1cccc(C(N)=O)c1 + formyl radical, [CH]=O | 335.3 |